## Enthalpies of isomers (computed, gas phase, 298.15 K, ±0.2 kcal/mol)

### C3H9ClOSi

isomer,relative enthalpy (kcal/mol)
CCCO[SiH2]Cl,0.0
CC[SiH2]OCCl,31.1
CCO[SiH2]CCl,32.7

### C9H15P

isomer,relative enthalpy (kcal/mol)
C=C(C)/C=C/C(=C)P(C)C,0.0
C=C(C)/C=C\C(=C)P(C)C,6.1

### C13H13NO4

isomer,relative enthalpy (kcal/mol)
O=C1OC[C@@H](C2CC2)[C@@H]1c1ccc([N+](=O)[O-])cc1,0.0
O=C1OC[C@@H](C2CC2)[C@H]1c1ccc([N+](=O)[O-])cc1,1.0

### C6H6BrF3S

isomer,relative enthalpy (kcal/mol)
C=C[C@@H](Br)S/C=C/C(F)(F)F,0.0
C=C[C@@H](Br)S/C=C\C(F)(F)F,1.4